## Tautomeric equilibria, computed (isolated molecules, 298.15 K, ±0.8 kcal/mol)

tautomer A,tautomer B,ΔH (A to B) (kcal/mol),ΔG (A to B) (kcal/mol)
CC(C)C(CO)(Oc1nc(NN)ns1)C(=N)O,CC(C)C(CO)(Oc1nc(NN)ns1)C(N)=O,-10.4,-11.2
CC(C)C(CO)(Oc1nc(=NN)[nH]s1)C(=N)O,CC(C)C(CO)(Oc1nc(NN)ns1)C(N)=O,-27.2,-27.6
CC(C)C(CO)(Oc1nc(=NN)[nH]s1)C(N)=O,CC(C)C(CO)(Oc1nc(NN)ns1)C(N)=O,-12.3,-13.2
CC(C)C1(NCC2Cc3[nH]nnc3CN2)NCCc2cnccc21,CC(C)C1(NCC2Cc3nn[nH]c3CN2)NCCc2cnccc21,-0.9,-0.2
CC(C)C1(NCC2Cc3n[nH]nc3CN2)NCCc2cnccc21,CC(C)C1(NCC2Cc3nn[nH]c3CN2)NCCc2cnccc21,3.9,4.7
CC(C)C12CCOCC1CCCC(Cc1n[nH]nc1[Si](C)(C)C)C2,CC(C)C12CCOCC1CCCC(Cc1nn[nH]c1[Si](C)(C)C)C2,-0.6,0.0
CC(C)C12CCOCC1CCCC(Cc1[nH]nnc1[Si](C)(C)C)C2,CC(C)C12CCOCC1CCCC(Cc1nn[nH]c1[Si](C)(C)C)C2,-4.9,-4.5
CC(C)C1C(=C(O)OC2NCCN2)CN1C#N,CC(C)C1C(C(=O)OC2NCCN2)CN1C#N,-27.9,-28.0
CC1CSC(C(C)C)CC1=C(O)Nc1ccncc1,CC(C)C1CC(C(=O)Nc2ccncc2)C(C)CS1,-22.6,-23.0
CC(C)C1CC(C(O)=Nc2ccncc2)C(C)CS1,CC(C)C1CC(C(=O)Nc2ccncc2)C(C)CS1,-11.7,-11.5
CC1CSC(C(C)C)CC1=C(O)N=c1cc[nH]cc1,CC(C)C1CC(C(=O)Nc2ccncc2)C(C)CS1,-32.6,-33.0
CC(C)C1CC(C(=O)N=c2cc[nH]cc2)C(C)CS1,CC(C)C1CC(C(=O)Nc2ccncc2)C(C)CS1,-16.4,-16.5